**Conformers, calculated (gas phase, atoms numbered as in the SMILES, hydrogens last, ±0.4 kJ/mol)**

CO[C@H]1C[C@@]2(OCSC)O[C@H](NO)N[C@@]2(N/C=N/O)S1

{"conformer": "1", "shape": "C1-O2-C3-C4 173°; C4-C5-O6-C7 71°; C5-O6-C7-S8 101°; O6-C7-S8-C9 62°; O10-C11-N12-O13 -59°", "energy_above_the_lowest_kj_per_mol": 0.00}
{"conformer": "2", "shape": "C1-O2-C3-C4 170°; C4-C5-O6-C7 157°; C5-O6-C7-S8 -172°; O6-C7-S8-C9 -72°; O10-C11-N12-O13 76°", "energy_above_the_lowest_kj_per_mol": 4.07}
{"conformer": "3", "shape": "C1-O2-C3-C4 172°; C4-C5-O6-C7 158°; C5-O6-C7-S8 104°; O6-C7-S8-C9 61°; O10-C11-N12-O13 91°", "energy_above_the_lowest_kj_per_mol": 7.36}
{"conformer": "4", "shape": "C1-O2-C3-C4 76°; C4-C5-O6-C7 162°; C5-O6-C7-S8 -120°; O6-C7-S8-C9 77°; O10-C11-N12-O13 -51°", "energy_above_the_lowest_kj_per_mol": 9.13}
{"conformer": "5", "shape": "C1-O2-C3-C4 174°; C4-C5-O6-C7 60°; C5-O6-C7-S8 175°; O6-C7-S8-C9 -71°; O10-C11-N12-O13 -172°; hydrogen bond O13-H···N14 2.19 Å", "energy_above_the_lowest_kj_per_mol": 9.79}

CO[C@]1(C)CC[C@H]2CC[C@@H](N(C)c3cc(CN)cs3)[C@]21NO

{"conformer": "1", "shape": "C1-O2-C3-C4 56°; C9-C10-N11-C12 -174°; C10-N11-C13-C14 -85°; C14-C15-C16-N17 -54°; C15-C16-N17-H45 178°; hydrogen bond O22-H···O2 2.11 Å", "energy_above_the_lowest_kj_per_mol": 0.00}
{"conformer": "2", "shape": "C1-O2-C3-C4 73°; C9-C10-N11-C12 -152°; C10-N11-C13-C14 -93°; C14-C15-C16-N17 -52°; C15-C16-N17-H45 180°; hydrogen bond O22-H···O2 1.89 Å", "energy_above_the_lowest_kj_per_mol": 4.71}
{"conformer": "3", "shape": "C1-O2-C3-C4 48°; C9-C10-N11-C12 -44°; C10-N11-C13-C14 33°; C14-C15-C16-N17 -165°; C15-C16-N17-H45 68°; hydrogen bond O22-H···O2 1.84 Å", "energy_above_the_lowest_kj_per_mol": 6.20}
{"conformer": "4", "shape": "C1-O2-C3-C4 -25°; C9-C10-N11-C12 -153°; C10-N11-C13-C14 -108°; C14-C15-C16-N17 66°; C15-C16-N17-H45 54°", "energy_above_the_lowest_kj_per_mol": 6.27}
{"conformer": "5", "shape": "C1-O2-C3-C4 -37°; C9-C10-N11-C12 -175°; C10-N11-C13-C14 -47°; C14-C15-C16-N17 -50°; C15-C16-N17-H45 179°", "energy_above_the_lowest_kj_per_mol": 6.83}

CO[C@]1(C)CC[C@H]2CC[C@@H](N(C)c3cc(CN)cs3)[C@@]21NO

{"conformer": "1", "shape": "C1-O2-C3-C4 49°; C9-C10-N11-C12 28°; C10-N11-C13-C14 151°; C14-C15-C16-N17 -50°; C15-C16-N17-H45 -179°", "energy_above_the_lowest_kj_per_mol": 0.00}
{"conformer": "2", "shape": "C1-O2-C3-C4 49°; C9-C10-N11-C12 29°; C10-N11-C13-C14 155°; C14-C15-C16-N17 168°; C15-C16-N17-H45 -66°", "energy_above_the_lowest_kj_per_mol": 0.95}
{"conformer": "3", "shape": "C1-O2-C3-C4 55°; C9-C10-N11-C12 -52°; C10-N11-C13-C14 48°; C14-C15-C16-N17 -67°; C15-C16-N17-H45 61°", "energy_above_the_lowest_kj_per_mol": 2.82}
{"conformer": "4", "shape": "C1-O2-C3-C4 44°; C9-C10-N11-C12 -50°; C10-N11-C13-C14 -133°; C14-C15-C16-N17 76°; C15-C16-N17-H45 -170°", "energy_above_the_lowest_kj_per_mol": 3.53}
{"conformer": "5", "shape": "C1-O2-C3-C4 46°; C9-C10-N11-C12 -58°; C10-N11-C13-C14 -122°; C14-C15-C16-N17 68°; C15-C16-N17-H45 -62°", "energy_above_the_lowest_kj_per_mol": 8.83}

NCC1=CCC[C@H]1c1ccc([N+](=O)[O-])cc1

{"conformer": "1", "shape": "H17-N1-C2-C3 174°; N1-C2-C3-C4 127°; C6-C7-C8-C9 46°; C10-C11-N12-O13 0°", "energy_above_the_lowest_kj_per_mol": 0.00}
{"conformer": "2", "shape": "H17-N1-C2-C3 66°; N1-C2-C3-C4 119°; C6-C7-C8-C9 -113°; C10-C11-N12-O13 -1°", "energy_above_the_lowest_kj_per_mol": 1.66}
{"conformer": "3", "shape": "H17-N1-C2-C3 55°; N1-C2-C3-C4 -1°; C6-C7-C8-C9 65°; C10-C11-N12-O13 179°", "energy_above_the_lowest_kj_per_mol": 2.28}
{"conformer": "4", "shape": "H17-N1-C2-C3 -66°; N1-C2-C3-C4 -6°; C6-C7-C8-C9 -117°; C10-C11-N12-O13 179°", "energy_above_the_lowest_kj_per_mol": 2.92}
{"conformer": "5", "shape": "H17-N1-C2-C3 -63°; N1-C2-C3-C4 -116°; C6-C7-C8-C9 -113°; C10-C11-N12-O13 179°", "energy_above_the_lowest_kj_per_mol": 4.96}

c1nocc1CCC[C@]12CCCC[C@H]1CO[C@@H]1OCCCC[C@H]12

{"conformer": "1", "shape": "C4-C5-C6-C7 -112°; C5-C6-C7-C8 -178°; C6-C7-C8-C9 -171°; C7-C8-C9-C10 -172°; C8 on C9 axial; C23 on C9 equatorial; C15 on C14 axial; C8 on C9 equatorial; C10 on C9 axial; C13 on C14 equatorial; O18 on C17 equatorial; C22 on C23 equatorial", "energy_above_the_lowest_kj_per_mol": 0.00}
{"conformer": "2", "shape": "C4-C5-C6-C7 -83°; C5-C6-C7-C8 -67°; C6-C7-C8-C9 162°; C7-C8-C9-C10 -53°; C8 on C9 axial; C23 on C9 equatorial; C15 on C14 axial; C8 on C9 equatorial; C10 on C9 axial; C13 on C14 equatorial; O18 on C17 equatorial; C22 on C23 equatorial", "energy_above_the_lowest_kj_per_mol": 6.95}
{"conformer": "3", "shape": "C4-C5-C6-C7 113°; C5-C6-C7-C8 -177°; C6-C7-C8-C9 103°; C7-C8-C9-C10 -174°; C8 on C9 axial; C23 on C9 equatorial; C15 on C14 axial; C8 on C9 equatorial; C10 on C9 axial; C13 on C14 equatorial; O18 on C17 equatorial; C22 on C23 equatorial", "energy_above_the_lowest_kj_per_mol": 7.45}
{"conformer": "4", "shape": "C4-C5-C6-C7 -84°; C5-C6-C7-C8 -66°; C6-C7-C8-C9 162°; C7-C8-C9-C10 -52°; C8 on C9 axial; C23 on C9 equatorial; C15 on C14 axial; C8 on C9 equatorial; C10 on C9 axial; C13 on C14 equatorial; O18 on C17 equatorial; C22 on C23 equatorial", "energy_above_the_lowest_kj_per_mol": 8.03}
{"conformer": "5", "shape": "C4-C5-C6-C7 -110°; C5-C6-C7-C8 -178°; C6-C7-C8-C9 170°; C7-C8-C9-C10 -53°; C8 on C9 axial; C23 on C9 equatorial; C15 on C14 axial; C8 on C9 equatorial; C10 on C9 axial; C13 on C14 equatorial; O18 on C17 equatorial; C22 on C23 equatorial", "energy_above_the_lowest_kj_per_mol": 9.33}

c1nocc1CCC[C@]12CCCC[C@H]1CO[C@@H]1OCCCC[C@@H]12

{"conformer": "1", "shape": "C4-C5-C6-C7 -104°; C5-C6-C7-C8 70°; C6-C7-C8-C9 -167°; C7-C8-C9-C10 -58°; C8 on C9 axial; C23 on C9 equatorial; C15 on C14 axial; C8 on C9 equatorial; C10 on C9 axial; C13 on C14 equatorial; O18 on C17 equatorial; C22 on C23 axial", "energy_above_the_lowest_kj_per_mol": 0.00}
{"conformer": "2", "shape": "C4-C5-C6-C7 -96°; C5-C6-C7-C8 72°; C6-C7-C8-C9 -168°; C7-C8-C9-C10 -25°", "energy_above_the_lowest_kj_per_mol": 3.59}
{"conformer": "3", "shape": "C4-C5-C6-C7 1°; C5-C6-C7-C8 -179°; C6-C7-C8-C9 -176°; C7-C8-C9-C10 62°", "energy_above_the_lowest_kj_per_mol": 7.32}
{"conformer": "4", "shape": "C4-C5-C6-C7 -126°; C5-C6-C7-C8 -177°; C6-C7-C8-C9 166°; C7-C8-C9-C10 177°", "energy_above_the_lowest_kj_per_mol": 9.57}
{"conformer": "5", "shape": "C4-C5-C6-C7 -107°; C5-C6-C7-C8 177°; C6-C7-C8-C9 172°; C7-C8-C9-C10 -67°", "energy_above_the_lowest_kj_per_mol": 12.53}